Calculated proton affinities (gas phase, 298.15 K, machine-learned potential, ±0.5 kcal/mol):

FC(F)CCC(Br)C1CO1:

ion formed: atom | proton affinity (kcal/mol)
- FC(F)CCC(Br)C1C[OH+]1: O | 192.5

FCCCC(S)Br:

- FCCCC([SH2+])Br: S | 188.2